Effects of one substituent, calculated (isolated molecules, 298.15 K, from a machine-learned potential, ±0.5 kcal/mol)

Bond dissociation enthalpy:

substituent,molecule,product,bond dissociation enthalpy (kcal/mol)
methylthio,CSc1cocc1C,CSc1[c]occ1C + [H],119.9
ethynyl,C#Cc1cocc1C,C#Cc1[c]occ1C + [H],120.3
hydroxy,Cc1cocc1O,Cc1co[c]c1O + [H],120.4
trifluoromethyl,Cc1cocc1C(F)(F)F,Cc1co[c]c1C(F)(F)F + [H],120.9
chloro,Cc1cocc1Cl,Cc1co[c]c1Cl + [H],121.3

Deprotonation enthalpy:

substituent,molecule,product,deprotonation enthalpy (kcal/mol)
nitro,CC(C)CC(=O)Nc1cccc([N+](=O)[O-])c1,CC(C)[CH-]C(=O)Nc1cccc([N+](=O)[O-])c1,356.7
bromo,CC(C)CC(=O)Nc1cccc(Br)c1,CC(C)[CH-]C(=O)Nc1cccc(Br)c1,361.1
chloro,CC(C)CC(=O)Nc1cccc(Cl)c1,CC(C)[CH-]C(=O)Nc1cccc(Cl)c1,361.5
aminomethyl,CC(C)CC(=O)Nc1cccc(CN)c1,CC(C)[CH-]C(=O)Nc1cccc(CN)c1,364.1
amino,CC(C)CC(=O)Nc1cccc(N)c1,CC(C)[CH-]C(=O)Nc1cccc(N)c1,366.5

substituent,molecule,product,deprotonation enthalpy (kcal/mol)
formyl,CSCC(=O)CC=O,CS[CH-]C(=O)CC=O,346.4
acetyl,CSCC(=O)CC(C)=O,CS[CH-]C(=O)CC(C)=O,347.5
phenyl,CSCC(=O)Cc1ccccc1,CS[CH-]C(=O)Cc1ccccc1,351.8
benzyl,CSCC(=O)CCc1ccccc1,CS[CH-]C(=O)CCc1ccccc1,353.4
propynyl,CC#CCC(=O)CSC,CC#CCC(=O)[CH-]SC,353.8